**Bond dissociation enthalpy by substituent, calculated (gas phase, 298.15 K, ±2 kJ/mol)**

| substituent | molecule | product | bond dissociation enthalpy (kJ/mol) |
| --- | --- | --- | --- |
| phenyl | CC(C)c1cccc(OCc2ccccc2)c1 | CC(C)c1[c]ccc(OCc2ccccc2)c1 + [H] | 472.5 |
| dimethylamino | CC(C)c1cccc(OCN(C)C)c1 | CC(C)c1[c]ccc(OCN(C)C)c1 + [H] | 472.6 |
| aminomethyl | CC(C)c1cccc(OCCN)c1 | CC(C)c1[c]ccc(OCCN)c1 + [H] | 472.7 |
| methyl | CCOc1cccc(C(C)C)c1 | CCOc1cc[c]c(C(C)C)c1 + [H] | 472.7 |
| isopropyl | CC(C)COc1cccc(C(C)C)c1 | CC(C)COc1cc[c]c(C(C)C)c1 + [H] | 472.7 |
| cyclopropyl | CC(C)c1cccc(OCC2CC2)c1 | CC(C)c1[c]ccc(OCC2CC2)c1 + [H] | 472.7 |
| H | COc1cccc(C(C)C)c1 | COc1cc[c]c(C(C)C)c1 + [H] | 472.8 |
| ethyl | CCCOc1cccc(C(C)C)c1 | CCCOc1cc[c]c(C(C)C)c1 + [H] | 472.8 |
| hydroxymethyl | CC(C)c1cccc(OCCO)c1 | CC(C)c1[c]ccc(OCCO)c1 + [H] | 473.1 |
| methoxy | COCOc1cccc(C(C)C)c1 | COCOc1cc[c]c(C(C)C)c1 + [H] | 473.2 |
| fluoro | CC(C)c1cccc(OCF)c1 | CC(C)c1[c]ccc(OCF)c1 + [H] | 473.2 |
| mercapto | CC(C)c1cccc(OCS)c1 | CC(C)c1[c]ccc(OCS)c1 + [H] | 473.7 |
| carboxy | CC(C)c1cccc(OCC(=O)O)c1 | CC(C)c1[c]ccc(OCC(=O)O)c1 + [H] | 473.7 |
| bromo | CC(C)c1cccc(OCBr)c1 | CC(C)c1[c]ccc(OCBr)c1 + [H] | 474.2 |
| cyano | CC(C)c1cccc(OCC#N)c1 | CC(C)c1[c]ccc(OCC#N)c1 + [H] | 474.5 |
| acetamido | CC(=O)NCOc1cccc(C(C)C)c1 | CC(=O)NCOc1cc[c]c(C(C)C)c1 + [H] | 474.6 |
| carbamoyl | CC(C)c1cccc(OCC(N)=O)c1 | CC(C)c1[c]ccc(OCC(N)=O)c1 + [H] | 474.7 |
| methylthio | CSCOc1cccc(C(C)C)c1 | CSCOc1cc[c]c(C(C)C)c1 + [H] | 474.8 |
| methylsulfonyl | CC(C)c1cccc(OCS(C)(=O)=O)c1 | CC(C)c1[c]ccc(OCS(C)(=O)=O)c1 + [H] | 474.9 |
| acetyl | CC(=O)COc1cccc(C(C)C)c1 | CC(=O)COc1cc[c]c(C(C)C)c1 + [H] | 475.0 |

| substituent | molecule | product | bond dissociation enthalpy (kJ/mol) |
| --- | --- | --- | --- |
| aminomethyl | CCCc1cccc(CN)c1 | [CH2]C + [CH2]c1cccc(CN)c1 | 321.0 |
| methyl | CCCc1cccc(C)c1 | [CH2]C + [CH2]c1cccc(C)c1 | 321.0 |
| cyclopropyl | CCCc1cccc(C2CC2)c1 | [CH2]C + [CH2]c1cccc(C2CC2)c1 | 321.1 |
| isopropyl | CCCc1cccc(C(C)C)c1 | [CH2]C + [CH2]c1cccc(C(C)C)c1 | 321.2 |
| vinyl | C=Cc1cccc(CCC)c1 | [CH2]c1cccc(C=C)c1 + [CH2]C | 321.2 |
| tert-butyl | CCCc1cccc(C(C)(C)C)c1 | [CH2]C + [CH2]c1cccc(C(C)(C)C)c1 | 321.3 |
| H | CCCc1ccccc1 | [CH2]C + [CH2]c1ccccc1 | 321.3 |
| amino | CCCc1cccc(N)c1 | [CH2]C + [CH2]c1cccc(N)c1 | 321.3 |
| methylthio | CCCc1cccc(SC)c1 | [CH2]C + [CH2]c1cccc(SC)c1 | 321.3 |
| hydroxy | CCCc1cccc(O)c1 | [CH2]C + [CH2]c1cccc(O)c1 | 321.4 |
| phenyl | CCCc1cccc(-c2ccccc2)c1 | [CH2]C + [CH2]c1cccc(-c2ccccc2)c1 | 322.1 |
| ethynyl | C#Cc1cccc(CCC)c1 | C#Cc1cccc([CH2])c1 + [CH2]C | 322.7 |
| bromo | CCCc1cccc(Br)c1 | [CH2]C + [CH2]c1cccc(Br)c1 | 322.7 |
| trifluoromethyl | CCCc1cccc(C(F)(F)F)c1 | [CH2]C + [CH2]c1cccc(C(F)(F)F)c1 | 323.0 |
| carbamoyl | CCCc1cccc(C(N)=O)c1 | [CH2]C + [CH2]c1cccc(C(N)=O)c1 | 323.1 |
| acetoxy | CCCc1cccc(OC(C)=O)c1 | [CH2]C + [CH2]c1cccc(OC(C)=O)c1 | 323.3 |
| carboxy | CCCc1cccc(C(=O)O)c1 | [CH2]C + [CH2]c1cccc(C(=O)O)c1 | 323.6 |
| methylsulfonyl | CCCc1cccc(S(C)(=O)=O)c1 | [CH2]C + [CH2]c1cccc(S(C)(=O)=O)c1 | 324.1 |
| cyano | CCCc1cccc(C#N)c1 | [CH2]C + [CH2]c1cccc(C#N)c1 | 324.1 |
| nitro | CCCc1cccc([N+](=O)[O-])c1 | [CH2]C + [CH2]c1cccc([N+](=O)[O-])c1 | 324.5 |

| substituent | molecule | product | bond dissociation enthalpy (kJ/mol) |
| --- | --- | --- | --- |
| tert-butyl | CC(C)(C)C(CN)CCc1ccccc1 | CC(C)(C)C(C[NH])CCc1ccccc1 + [H] | 413.6 |
| H | NCCCCc1ccccc1 | [NH]CCCCc1ccccc1 + [H] | 414.8 |
| propargyl | C#CCC(CN)CCc1ccccc1 | C#CCC(C[NH])CCc1ccccc1 + [H] | 415.4 |
| amino | NCC(N)CCc1ccccc1 | [NH]CC(N)CCc1ccccc1 + [H] | 417.0 |
| hydroxy | NCC(O)CCc1ccccc1 | [NH]CC(O)CCc1ccccc1 + [H] | 420.1 |
| hydroxymethyl | NCC(CO)CCc1ccccc1 | [NH]CC(CO)CCc1ccccc1 + [H] | 421.2 |